## Bond strengths, computed (gas phase, 298.15 K, ±2 kJ/mol)

### CC(C)c1csc(C(=O)O)n1

bond: radicals formed | bond dissociation enthalpy (kJ/mol)
- C-C: methyl radical, [CH3] + C[CH]c1csc(C(=O)O)n1 | 327.7
- C-H: C[C](C)c1csc(C(=O)O)n1 + hydrogen atom, [H] | 362.9
- C-H: [CH2]C(C)c1csc(C(=O)O)n1 + hydrogen atom, [H] | 429.8
- C-C: CC(C)c1cs[c]n1 + O=[C]O | 435.7
- C-C: isopropyl radical, C[CH]C + O=C(O)c1n[c]cs1 | 444.5
- C-O: CC(C)c1csc([C]=O)n1 + hydroxyl radical, [OH] | 461.3
- O-H: CC(C)c1csc(C([O])=O)n1 + hydrogen atom, [H] | 470.1
- C-H: CC(C)c1[c]sc(C(=O)O)n1 + hydrogen atom, [H] | 496.6

### CC(C)c1csc(C(C)C)n1

- C-C: C[CH]c1nc(C(C)C)cs1 + methyl radical, [CH3] | 314.6
- C-C: methyl radical, [CH3] + C[CH]c1csc(C(C)C)n1 | 324.2
- C-H: C[C](C)c1nc(C(C)C)cs1 + hydrogen atom, [H] | 348.3
- C-H: C[C](C)c1csc(C(C)C)n1 + hydrogen atom, [H] | 360.6
- C-H: [CH2]C(C)c1nc(C(C)C)cs1 + hydrogen atom, [H] | 426.4
- C-C: CC(C)c1cs[c]n1 + isopropyl radical, C[CH]C | 427.9
- C-H: [CH2]C(C)c1csc(C(C)C)n1 + hydrogen atom, [H] | 428.9
- C-C: isopropyl radical, C[CH]C + CC(C)c1n[c]cs1 | 438.2
- C-H: CC(C)c1[c]sc(C(C)C)n1 + hydrogen atom, [H] | 495.5

### CC(C)c1csc(C(N)=O)n1

- C-C: methyl radical, [CH3] + C[CH]c1csc(C(N)=O)n1 | 326.8
- C-H: C[C](C)c1csc(C(N)=O)n1 + hydrogen atom, [H] | 362.7
- C-H: [CH2]C(C)c1csc(C(N)=O)n1 + hydrogen atom, [H] | 427.1
- C-C: CC(C)c1cs[c]n1 + N[C]=O | 429.0
- C-N: CC(C)c1csc([C]=O)n1 + amino radical, [NH2] | 432.7
- C-C: isopropyl radical, C[CH]C + NC(=O)c1n[c]cs1 | 440.8
- N-H: CC(C)c1csc(C([NH])=O)n1 + hydrogen atom, [H] | 485.3
- C-H: CC(C)c1[c]sc(C(N)=O)n1 + hydrogen atom, [H] | 494.5

### CC(C)c1csc(C=O)n1

- C-C: methyl radical, [CH3] + C[CH]c1csc(C=O)n1 | 327.4
- C-H: C[C](C)c1csc(C=O)n1 + hydrogen atom, [H] | 363.0
- C-H: CC(C)c1csc([C]=O)n1 + hydrogen atom, [H] | 387.4
- C-C: CC(C)c1cs[c]n1 + formyl radical, [CH]=O | 407.1
- C-H: [CH2]C(C)c1csc(C=O)n1 + hydrogen atom, [H] | 429.3
- C-C: isopropyl radical, C[CH]C + O=Cc1n[c]cs1 | 441.5
- C-H: CC(C)c1[c]sc(C=O)n1 + hydrogen atom, [H] | 494.4

### CC(C)c1csc(Cc2ccccc2)n1

- C-C: methyl radical, [CH3] + C[CH]c1csc(Cc2ccccc2)n1 | 324.0
- C-H: CC(C)c1csc([CH]c2ccccc2)n1 + hydrogen atom, [H] | 332.1
- C-H: C[C](C)c1csc(Cc2ccccc2)n1 + hydrogen atom, [H] | 360.1
- C-C: [CH2]c1nc(C(C)C)cs1 + phenyl radical, [c]1ccccc1 | 375.2
- C-C: CC(C)c1cs[c]n1 + benzyl radical, [CH2]c1ccccc1 | 382.6
- C-H: [CH2]C(C)c1csc(Cc2ccccc2)n1 + hydrogen atom, [H] | 429.1
- C-C: isopropyl radical, C[CH]C + [c]1csc(Cc2ccccc2)n1 | 437.9
- C-H: CC(C)c1csc(Cc2c[c]ccc2)n1 + hydrogen atom, [H] | 470.8
- C-H: CC(C)c1csc(Cc2[c]cccc2)n1 + hydrogen atom, [H] | 471.3
- C-H: CC(C)c1csc(Cc2cc[c]cc2)n1 + hydrogen atom, [H] | 472.3
- C-H: CC(C)c1[c]sc(Cc2ccccc2)n1 + hydrogen atom, [H] | 494.5

### CC(C)c1csc(Cl)n1

- C-C: methyl radical, [CH3] + C[CH]c1csc(Cl)n1 | 323.4
- C-H: C[C](C)c1csc(Cl)n1 + hydrogen atom, [H] | 359.3
- C-Cl: CC(C)c1cs[c]n1 + chlorine atom, [Cl] | 389.0
- C-H: [CH2]C(C)c1csc(Cl)n1 + hydrogen atom, [H] | 427.2
- C-C: isopropyl radical, C[CH]C + Clc1n[c]cs1 | 442.4
- C-H: CC(C)c1[c]sc(Cl)n1 + hydrogen atom, [H] | 495.1

### CC(C)c1csc(F)n1

- C-C: methyl radical, [CH3] + C[CH]c1csc(F)n1 | 321.3
- C-H: C[C](C)c1csc(F)n1 + hydrogen atom, [H] | 357.4
- C-H: [CH2]C(C)c1csc(F)n1 + hydrogen atom, [H] | 427.3
- C-C: isopropyl radical, C[CH]C + Fc1n[c]cs1 | 443.3
- C-H: CC(C)c1[c]sc(F)n1 + hydrogen atom, [H] | 496.4
- C-F: CC(C)c1cs[c]n1 + fluorine atom, [F] | 514.3

### CC(C)c1csc(N(C)C)n1

- C-N: C[N]c1nc(C(C)C)cs1 + methyl radical, [CH3] | 289.1
- C-C: methyl radical, [CH3] + C[CH]c1csc(N(C)C)n1 | 321.9
- C-H: C[C](C)c1csc(N(C)C)n1 + hydrogen atom, [H] | 357.4
- C-H: [CH2]N(C)c1nc(C(C)C)cs1 + hydrogen atom, [H] | 381.6
- C-N: CC(C)c1cs[c]n1 + C[N]C | 414.7
- C-H: [CH2]C(C)c1csc(N(C)C)n1 + hydrogen atom, [H] | 429.1
- C-C: isopropyl radical, C[CH]C + CN(C)c1n[c]cs1 | 437.0
- C-H: CC(C)c1[c]sc(N(C)C)n1 + hydrogen atom, [H] | 495.9